# Enthalpies of isomers (computed, isolated molecules, 298.15 K)

## C11H10N2 (±1 kJ/mol)

isomer: ΔH relative to the lowest isomer listed (kJ/mol)
N#C/C=C\C=N\Cc1ccccc1: 0.0
N#C/C=C/C=N/Cc1ccccc1: 1.2
N#C/C=C/C=N\Cc1ccccc1: 17.9
N#C/C=C\C=N/Cc1ccccc1: 20.0

## C8H12O (±1.7 kJ/mol)

C=C[C@H]1CC[C@H](C=O)C1: 0.0
C=C[C@H]1C=C(COC)C1: 181.3

## C11H16O2 (±1 kJ/mol)

CC(=O)O[C@H]1C=CCC[C@H]1C1CC1: 0.0
CC(=O)O[C@H]1C=CCC[C@@H]1C1CC1: 0.2

## C9H15O2P (±0.9 kJ/mol)

C=C(CO/C=C/P(C)C)[C@H]1CO1: 0.0
C=C(CO/C=C\P(C)C)[C@H]1CO1: 10.3

## C10H9NOS (±2 kJ/mol)

CSCC(=O)c1cccc(C#N)c1: 0.0
C#CCNC(=O)c1cccc(S)c1: 108.2

## C14H21N3 (±1.1 kJ/mol)

c1ccc(CN[C@]23CCC[C@H]2CNCN3)cc1: 0.0
c1ccc(CN[C@]23CCC[C@@H]2CNCN3)cc1: 13.6

## C14H18N2O3 (±1.2 kJ/mol)

CC(=O)N[C@]12c3c[nH]c(CCO)c3[C@H]1C[C@H]2C(C)=O: 0.0
CC(=O)N[C@]12c3c[nH]c(CCO)c3[C@H]1C[C@@H]2C(C)=O: 3.6

## C15H27N5O2Si (±1.4 kJ/mol)

CC(=O)[C@H]1CCCN[C@@](/C(C)=N/c2conn2)([Si](C)(C)C)NC1: 0.0
CC(=O)[C@H]1CCCN[C@](/C(C)=N/c2conn2)([Si](C)(C)C)NC1: 5.3
CC(=O)[C@H]1CCCN[C@](/C(C)=N\c2conn2)([Si](C)(C)C)NC1: 16.9
CC(=O)[C@H]1CCCN[C@@](/C(C)=N\c2conn2)([Si](C)(C)C)NC1: 19.5